Calculated positions (Å), relaxed molecules. Atoms in the order of the SMILES, hydrogens last

Positions:
C1 -1.403 0.684 1.716
C2 0.113 0.595 1.584
C3 0.779 1.800 2.236
C4 0.530 0.494 0.125
C5 0.168 -0.803 -0.550
O6 -0.242 -1.774 0.054
N7 0.403 -0.762 -1.943
C8 -0.020 -1.801 -2.574
N9 0.150 -1.939 -3.896
H10 -1.888 -0.184 1.275
H11 -1.697 0.743 2.764
H12 -1.773 1.582 1.215
H13 0.447 -0.313 2.090
H14 0.477 2.722 1.736
H15 0.493 1.883 3.285
H16 1.866 1.731 2.185
H17 1.615 0.595 0.019
H18 0.106 1.311 -0.465
H19 -0.536 -2.617 -2.070
H20 0.618 -1.214 -4.407
H21 -0.206 -2.737 -4.380

Bonds of each atom but hydrogen, with their lengths:
C1: C2 1.524, H10 1.088, H11 1.090, H12 1.093
C2: C1 1.524, C3 1.523, C4 1.521, H13 1.092
C3: C2 1.523, H14 1.091, H15 1.090, H16 1.090
C4: C2 1.521, C5 1.506, H17 1.095, H18 1.093
C5: C4 1.506, O6 1.215, N7 1.413
O6: C5 1.215
N7: C5 1.413, C8 1.287
C8: N7 1.287, N9 1.340, H19 1.089
N9: C8 1.340, H20 1.003, H21 0.999

Double bonds: C5=O6, N7=C8

SMILES: CC(C)CC(=O)/N=C/N

Positions:
C1 -1.517 0.416 -1.361
C2 -1.090 -0.652 -0.360
C3 -2.240 -0.979 0.584
C4 0.128 -0.220 0.455
C5 1.382 -0.010 -0.360
F6 1.721 -1.202 -0.993
C7 2.592 0.378 0.485
C8 2.414 1.696 1.090
N9 2.242 2.741 1.551
H10 -2.411 0.100 -1.895
H11 -0.747 0.619 -2.104
H12 -1.748 1.351 -0.847
H13 -0.823 -1.558 -0.908
H14 -3.111 -1.331 0.032
H15 -1.958 -1.753 1.299
H16 -2.537 -0.093 1.149
H17 0.347 -0.976 1.214
H18 -0.096 0.712 0.981
H19 1.231 0.732 -1.144
H20 2.740 -0.362 1.271
H21 3.481 0.391 -0.143

Bonds of each atom but hydrogen, with their lengths:
C1: C2 1.525, H10 1.088, H11 1.089, H12 1.092
C2: C1 1.525, C3 1.523, C4 1.528, H13 1.092
C3: C2 1.523, H14 1.090, H15 1.091, H16 1.092
C4: C2 1.528, C5 1.510, H17 1.093, H18 1.093
C5: C4 1.510, F6 1.392, C7 1.526, H19 1.090
F6: C5 1.392
C7: C5 1.526, C8 1.461, H20 1.090, H21 1.089
C8: C7 1.461, N9 1.155
N9: C8 1.155

Triple bond: C8#N9

SMILES: CC(C)C[C@H](F)CC#N